## Conformers of CC(=O)N/C=C/[C@@H](O)S(C)(=O)=O, calculated (gas phase, atoms numbered as in the SMILES, hydrogens last, ±0.1 kcal/mol)

| conformer | shape | relative energy (kcal/mol) |
| --- | --- | --- |
| 1 | C1-C2-N4-C5 -179°; C2-N4-C5-C6 179°; C5-C6-C7-O8 -4°; C6-C7-O8-H20 175°; C6-C7-S9-C10 -57° | 0.00 |
| 2 | C1-C2-N4-C5 -177°; C2-N4-C5-C6 -178°; C5-C6-C7-O8 6°; C6-C7-O8-H20 64°; C6-C7-S9-C10 170° | 0.84 |
| 3 | C1-C2-N4-C5 -1°; C2-N4-C5-C6 -178°; C5-C6-C7-O8 -2°; C6-C7-O8-H20 174°; C6-C7-S9-C10 -56° | 0.98 |
| 4 | C1-C2-N4-C5 -177°; C2-N4-C5-C6 3°; C5-C6-C7-O8 0°; C6-C7-O8-H20 170°; C6-C7-S9-C10 -52°; hydrogen bond O8-H···O12 2.26 Å | 1.10 |
| 5 | C1-C2-N4-C5 178°; C2-N4-C5-C6 177°; C5-C6-C7-O8 138°; C6-C7-O8-H20 170°; C6-C7-S9-C10 -50°; hydrogen bond O8-H···O12 2.25 Å | 1.19 |